# Reaction thermochemistry, calculated (isolated molecules, 298.15 K, ±3 kJ/mol)

reaction: type, heat of reaction (kJ/mol), Gibbs energy of reaction (kJ/mol)
C#Cc1ccc(SC)o1 + [H][H] ⇌ C=Cc1ccc(SC)o1: hydrogenation of the C#C bond to C=C, -186, -148
C#Cc1ccc(SC)o1 + OO ⇌ C#Cc1ccc(S(C)=O)o1 + O: oxidation of the sulfur atom with hydrogen peroxide, -197, -190
C#Cc1ccc(SC)o1 + C ⇌ C#C + CSc1ccc(C)o1: exchange of groups with methane, 26, 27
C#Cc1ccc(SC)o1 + O[N+](=O)[O-] ⇌ C#Cc1oc(SC)cc1[N+](=O)[O-] + O: nitration of the aromatic ring with nitric acid, -103, -96